# Calculated reaction energies (isolated molecules, 298.15 K, ±3 kJ/mol)

{"reaction": "Nc1cccnc1Cc1ccccc1 + nitric acid, O[N+](=O)[O-] = Nc1cccnc1Cc1cccc([N+](=O)[O-])c1 + water, O", "delta_h_kj_per_mol": -128, "gibbs_energy_of_reaction_kj_per_mol": -121, "log10_k": 21.2}
{"reaction": "Nc1cccnc1Cc1ccccc1 + chlorine, ClCl = Nc1cccnc1Cc1ccccc1Cl + hydrogen chloride, Cl", "delta_h_kj_per_mol": -123, "gibbs_energy_of_reaction_kj_per_mol": -119, "log10_k": 20.9}
{"reaction": "Nc1cccnc1Cc1ccccc1 + chlorine, ClCl = Nc1cccnc1C(Cl)c1ccccc1 + hydrogen chloride, Cl", "delta_h_kj_per_mol": -113, "gibbs_energy_of_reaction_kj_per_mol": -110, "log10_k": 19.3}
{"reaction": "Nc1cccnc1Cc1ccccc1 + nitric acid, O[N+](=O)[O-] = Nc1cccnc1Cc1ccccc1[N+](=O)[O-] + water, O", "delta_h_kj_per_mol": -121, "gibbs_energy_of_reaction_kj_per_mol": -112, "log10_k": 19.6}
{"reaction": "Nc1cccnc1Cc1ccccc1 + chlorine, ClCl = Nc1ccc(Cl)nc1Cc1ccccc1 + hydrogen chloride, Cl", "delta_h_kj_per_mol": -129, "gibbs_energy_of_reaction_kj_per_mol": -126, "log10_k": 22.0}
{"reaction": "Nc1cccnc1Cc1ccccc1 + methane, C = toluene, Cc1ccccc1 + Cc1ncccc1N", "delta_h_kj_per_mol": 17, "gibbs_energy_of_reaction_kj_per_mol": 3, "log10_k": -0.5}
{"reaction": "Nc1cccnc1N + chlorine, ClCl = Nc1ccc(Cl)nc1N + hydrogen chloride, Cl", "delta_h_kj_per_mol": -128, "gibbs_energy_of_reaction_kj_per_mol": -126, "log10_k": 22.1}
{"reaction": "Nc1cccnc1N + nitric acid, O[N+](=O)[O-] = Nc1ccc([N+](=O)[O-])nc1N + water, O", "delta_h_kj_per_mol": -129, "gibbs_energy_of_reaction_kj_per_mol": -123, "log10_k": 21.6}
{"reaction": "Nc1cccnc1N + nitric acid, O[N+](=O)[O-] = Nc1cc([N+](=O)[O-])cnc1N + water, O", "delta_h_kj_per_mol": -129, "gibbs_energy_of_reaction_kj_per_mol": -124, "log10_k": 21.6}
{"reaction": "Nc1cccnc1N + chlorine, ClCl = Nc1nccc(Cl)c1N + hydrogen chloride, Cl", "delta_h_kj_per_mol": -128, "gibbs_energy_of_reaction_kj_per_mol": -126, "log10_k": 22.0}